Bond lengths and angles (computed, isolated molecules, atoms numbered as in the SMILES, hydrogens last)

**C=C(CO/C=C\C)c1ccc([N+](=O)[O-])cc1**

bond: length (Å)
- C1=C2: 1.337
- C2-C3: 1.506
- C3-O4: 1.419
- O4-C5: 1.371
- C5=C6: 1.331
- C6-C7: 1.495
- C2-C8: 1.479
- C8:C9: 1.398
- C9:C10: 1.387
- C10:C11: 1.386
- C11-N12: 1.467
- N12=O13: 1.222
- N12-O14: 1.222
- C11:C15: 1.386
- C15:C16: 1.387
- C16:C8: 1.398

angle: value (degrees)
- C1-C2-C3: 120.6
- C1-C2-C8: 122.2
- C3-C2-C8: 117.2
- C2-C3-O4: 112.0
- C3-O4-C5: 113.0
- O4-C5-C6: 122.2
- C5-C6-C7: 124.9
- C2-C8-C9: 120.8
- C2-C8-C16: 120.4
- C9-C8-C16: 118.7
- C8-C9-C10: 121.0
- C9-C10-C11: 118.6
- C10-C11-N12: 118.9
- C10-C11-C15: 122.2

**C=C(CO/C=C/C)c1ccccc1**

bond: length (Å)
- C1=C2: 1.338
- C2-C3: 1.499
- C3-O4: 1.417
- O4-C5: 1.357
- C5=C6: 1.335
- C6-C7: 1.498
- C2-C8: 1.480
- C8:C9: 1.398
- C9:C10: 1.388
- C10:C11: 1.391
- C11:C12: 1.390
- C12:C13: 1.390
- C13:C8: 1.398

angle: value (degrees)
- C1-C2-C3: 119.3
- C1-C2-C8: 122.6
- C3-C2-C8: 118.0
- C2-C3-O4: 108.9
- C3-O4-C5: 115.7
- O4-C5-C6: 128.1
- C5-C6-C7: 121.7
- C2-C8-C9: 120.8
- C2-C8-C13: 121.0
- C9-C8-C13: 118.3
- C8-C9-C10: 120.9
- C9-C10-C11: 120.2
- C10-C11-C12: 119.4
- C11-C12-C13: 120.3

**C=C(CO/C=C\C)c1ccncc1**

bond: length (Å)
- C1=C2: 1.337
- C2-C3: 1.506
- C3-O4: 1.420
- O4-C5: 1.371
- C5=C6: 1.331
- C6-C7: 1.494
- C2-C8: 1.478
- C8:C9: 1.394
- C9:C10: 1.389
- C10:N11: 1.335
- N11:C12: 1.336
- C12:C13: 1.388
- C13:C8: 1.394

angle: value (degrees)
- C1-C2-C3: 120.8
- C1-C2-C8: 122.0
- C3-C2-C8: 117.2
- C2-C3-O4: 111.9
- C3-O4-C5: 113.0
- O4-C5-C6: 122.2
- C5-C6-C7: 125.0
- C2-C8-C9: 121.8
- C2-C8-C13: 121.3
- C9-C8-C13: 116.9
- C8-C9-C10: 119.3
- C9-C10-N11: 124.0
- C10-N11-C12: 116.4
- N11-C12-C13: 123.9

**C=C(CO/C=C/C1CC1)C(C)=O**

bond: length (Å)
- C1=C2: 1.336
- C2-C3: 1.498
- C3-O4: 1.411
- O4-C5: 1.358
- C5=C6: 1.336
- C6-C7: 1.483
- C7-C8: 1.502
- C8-C9: 1.504
- C2-C10: 1.488
- C10-C11: 1.507
- C10=O12: 1.218
- C9-C7: 1.507

angle: value (degrees)
- C1-C2-C3: 123.4
- C1-C2-C10: 122.5
- C3-C2-C10: 114.1
- C2-C3-O4: 109.2
- C3-O4-C5: 115.7
- O4-C5-C6: 127.8
- C5-C6-C7: 122.2
- C6-C7-C8: 121.4
- C6-C7-C9: 119.8
- C8-C7-C9: 60.0
- C7-C8-C9: 60.2
- C8-C9-C7: 59.8
- C2-C10-C11: 119.6
- C2-C10-O12: 119.3

**C=C(CO/C=C\C1CC1)C(C)=O**

bond: length (Å)
- C1=C2: 1.336
- C2-C3: 1.506
- C3-O4: 1.414
- O4-C5: 1.366
- C5=C6: 1.333
- C6-C7: 1.472
- C7-C8: 1.508
- C8-C9: 1.498
- C2-C10: 1.488
- C10-C11: 1.507
- C10=O12: 1.218
- C9-C7: 1.511

angle: value (degrees)
- C1-C2-C3: 122.8
- C1-C2-C10: 122.4
- C3-C2-C10: 114.7
- C2-C3-O4: 112.6
- C3-O4-C5: 114.3
- O4-C5-C6: 121.8
- C5-C6-C7: 124.5
- C6-C7-C8: 119.2
- C6-C7-C9: 119.0
- C8-C7-C9: 59.5
- C7-C8-C9: 60.3
- C8-C9-C7: 60.2
- C2-C10-C11: 119.6
- C2-C10-O12: 119.2

**C=C(CO/C=C/C1CC1)C(F)F**

bond: length (Å)
- C1=C2: 1.330
- C2-C3: 1.497
- C3-O4: 1.410
- O4-C5: 1.359
- C5=C6: 1.335
- C6-C7: 1.483
- C7-C8: 1.507
- C8-C9: 1.504
- C2-C10: 1.492
- C10-F11: 1.363
- C10-F12: 1.363
- C9-C7: 1.501

angle: value (degrees)
- C1-C2-C3: 124.8
- C1-C2-C10: 119.8
- C3-C2-C10: 115.5
- C2-C3-O4: 109.1
- C3-O4-C5: 115.7
- O4-C5-C6: 127.8
- C5-C6-C7: 122.3
- C6-C7-C8: 120.0
- C6-C7-C9: 121.4
- C8-C7-C9: 60.0
- C7-C8-C9: 59.8
- C8-C9-C7: 60.2
- C2-C10-F11: 110.5
- C2-C10-F12: 110.5